Computed isomers of C15H16F3O2P (isolated molecules, 298.15 K, from a machine-learned potential, ±0.3 kcal/mol)

isomer: enthalpy above the lowest of these (kcal/mol)
- C[P@@](C[C@@H](CO)OC(F)(F)F)c1cccc2ccccc12: 0.0
- C[P@@](C[C@H](CO)OC(F)(F)F)c1cccc2ccccc12: 0.9